# Isomers of C10H9N7O2S (calculated, gas phase, 298.15 K, from a machine-learned potential, ±0.013 eV)

isomer,ΔH relative to the lowest isomer listed (eV)
CS(=O)(=O)c1cc2[nH]nnc2nc1/C=C/c1nc[nH]n1,0.000
CS(=O)(=O)c1cc2[nH]nnc2nc1/C=C\c1nc[nH]n1,0.129